Isomers of C9H10FNOS (computed, gas phase, 298.15 K, from a machine-learned potential, ±1 kJ/mol)

| isomer | enthalpy above the lowest of these (kJ/mol) |
| --- | --- |
| F[C@H]1C[C@@H]2c3ocnc3C[C@@H]2CS1 | 0 |
| F[C@H]1C[C@H]2c3ocnc3C[C@H]2CS1 | 2 |
| F[C@H]1C[C@@H]2c3ocnc3C[C@H]2CS1 | 2 |
| F[C@H]1C[C@H]2c3ocnc3C[C@@H]2CS1 | 16 |